## Bonds broken and formed (calculated, gas phase, 298.15 K, bond dissociation enthalpies in kcal/mol, ±0.5 kcal/mol)

C#CCC(=O)NCCN + chloromethane, CCl -> propyne, C#CC + NCCNC(=O)CCl: ΔH -0.9 kcal/mol
  broken: C-C in C#CCC(=O)NCCN 122.1, C-Cl in chloromethane, CCl 83.6
  formed: C-C in propyne, C#CC 126.2, C-Cl in NCCNC(=O)CCl 80.4